Computed bonds broken and formed (isolated molecules, 298.15 K, bond dissociation enthalpies in kJ/mol, machine-learned potential, ±2 kJ/mol)

C#CC(C)=C[N+](=O)[O-] + N -> CN + C#CC=C[N+](=O)[O-]
Broken: C-C in C#CC(C)=C[N+](=O)[O-] 387.8, N-H in N 448.6
Formed: C-N in CN 352.4, C-H in C#CC=C[N+](=O)[O-] 432.2
ΔH = 836.4 - 784.6 = 51.8 kJ/mol